# Calculated conformers (gas phase, atoms numbered as in the SMILES, hydrogens last, machine-learned potential, ±0.004 eV)

## C#CC/C=C\C(C)=O

conformer: shape | ΔE (eV)
1: C2-C3-C4-C5 -148°; C4-C5-C6-C7 163° | 0.000
2: C2-C3-C4-C5 -99°; C4-C5-C6-C7 11° | 0.108
3: C2-C3-C4-C5 145°; C4-C5-C6-C7 5° | 0.123

16
C#CC/C=C\C(C)=O conformer 1, 0.000 eV
C 3.37 -2.00 -0.48
C 2.28 -1.52 -0.71
C 0.97 -0.92 -0.95
C 0.88 0.46 -0.36
C -0.22 1.05 0.13
C -1.56 0.43 0.21
C -2.54 1.09 1.14
O -1.86 -0.56 -0.44
H 4.32 -2.43 -0.30
H 0.80 -0.86 -2.03
H 0.18 -1.56 -0.56
H 1.81 1.02 -0.34
H -0.12 2.04 0.55
H -2.13 1.10 2.16
H -2.69 2.12 0.84
H -3.48 0.55 1.13

16
C#CC/C=C\C(C)=O conformer 2, 0.108 eV
C -2.19 -1.90 0.90
C -1.39 -1.04 1.14
C -0.42 0.02 1.41
C -0.62 1.20 0.48
C 0.03 1.51 -0.65
C 1.11 0.78 -1.37
C 1.50 -0.63 -1.00
O 1.66 1.35 -2.29
H -2.90 -2.67 0.69
H 0.59 -0.38 1.33
H -0.54 0.37 2.43
H -1.41 1.87 0.79
H -0.25 2.42 -1.16
H 2.11 -0.62 -0.10
H 2.09 -1.03 -1.81
H 0.63 -1.25 -0.81

16
C#CC/C=C\C(C)=O conformer 3, 0.123 eV
C 3.02 0.58 1.93
C 1.88 0.46 1.54
C 0.51 0.32 1.05
C 0.32 1.08 -0.24
C -0.44 0.78 -1.30
C -1.34 -0.38 -1.57
C -1.61 -1.43 -0.53
O -1.86 -0.45 -2.66
H 4.01 0.68 2.27
H 0.27 -0.73 0.95
H -0.17 0.73 1.81
H 0.88 2.00 -0.29
H -0.43 1.47 -2.13
H -0.72 -2.03 -0.35
H -1.91 -0.99 0.42
H -2.40 -2.08 -0.90

## OC[C@]1(/N=C/[C@H]2CCCc3ccccc32)C[C@@H]2NCCC[C@H]2CN1

1: H25-O1-C2-C3 40°; O1-C2-C3-N4 -170°; C2-C3-N4-C5 -102°; N4-C5-C6-C7 116°; C2 on C3 equatorial; N4 on C3 axial; N18 on C17 equatorial; C21 on C22 equatorial; C16 on C17 equatorial; C23 on C22 equatorial; hydrogen bond O1-H···N24 2.19 Å | 0.000
2: H25-O1-C2-C3 -80°; O1-C2-C3-N4 -62°; C2-C3-N4-C5 -63°; N4-C5-C6-C7 118°; C2 on C3 equatorial; N4 on C3 axial; N18 on C17 equatorial; C21 on C22 equatorial; C16 on C17 equatorial; C23 on C22 equatorial | 0.123
3: H25-O1-C2-C3 -81°; O1-C2-C3-N4 -63°; C2-C3-N4-C5 -59°; N4-C5-C6-C7 121°; C2 on C3 equatorial; N4 on C3 axial; N18 on C17 equatorial; C21 on C22 equatorial; C16 on C17 equatorial; C23 on C22 equatorial | 0.124
4: H25-O1-C2-C3 -177°; O1-C2-C3-N4 66°; C2-C3-N4-C5 -84°; N4-C5-C6-C7 -89°; C2 on C3 equatorial; N4 on C3 axial; N18 on C17 equatorial; C21 on C22 equatorial; C16 on C17 equatorial; C23 on C22 equatorial | 0.212
5: H25-O1-C2-C3 -79°; O1-C2-C3-N4 -64°; C2-C3-N4-C5 -56°; N4-C5-C6-C7 -101°; C2 on C3 equatorial; N4 on C3 axial; N18 on C17 equatorial; C21 on C22 equatorial; C16 on C17 equatorial; C23 on C22 equatorial | 0.233

## OC[C@]1(/N=C/[C@@H]2CCCc3ccccc32)C[C@H]2NCCC[C@H]2CN1

1: H25-O1-C2-C3 54°; O1-C2-C3-N4 -57°; C2-C3-N4-C5 -169°; N4-C5-C6-C7 -117°; hydrogen bond O1-H···N4 2.24 Å; hydrogen bond N18-H···N24 2.26 Å | 0.000
2: H25-O1-C2-C3 -44°; O1-C2-C3-N4 54°; C2-C3-N4-C5 142°; N4-C5-C6-C7 -111°; hydrogen bond O1-H···N4 2.17 Å | 0.047
3: H25-O1-C2-C3 -29°; O1-C2-C3-N4 -64°; C2-C3-N4-C5 -58°; N4-C5-C6-C7 -15°; hydrogen bond O1-H···N24 2.09 Å | 0.175
4: H25-O1-C2-C3 176°; O1-C2-C3-N4 62°; C2-C3-N4-C5 -88°; N4-C5-C6-C7 -115° | 0.191
5: H25-O1-C2-C3 59°; O1-C2-C3-N4 -59°; C2-C3-N4-C5 159°; N4-C5-C6-C7 -113° | 0.203

## C=CC[C@H]1CC[C@@H]1CC

1: C1-C2-C3-C4 117°; C2-C3-C4-C5 -175°; C6-C7-C8-C9 67° | 0.000
2: C1-C2-C3-C4 -117°; C2-C3-C4-C5 70°; C6-C7-C8-C9 69° | 0.007
3: C1-C2-C3-C4 -116°; C2-C3-C4-C5 67°; C6-C7-C8-C9 -172° | 0.011
4: C1-C2-C3-C4 118°; C2-C3-C4-C5 67°; C6-C7-C8-C9 68° | 0.013
5: C1-C2-C3-C4 119°; C2-C3-C4-C5 65°; C6-C7-C8-C9 -172° | 0.016

## O=C(/C=C\CCO)C[N+](=O)[O-]

1: O1-C2-C3-C4 27°; C3-C4-C5-C6 -98°; C4-C5-C6-O7 58°; C5-C6-O7-H18 35°; O1-C2-C8-N9 -153°; hydrogen bond O7-H···O1 2.03 Å | 0.000
2: O1-C2-C3-C4 20°; C3-C4-C5-C6 -95°; C4-C5-C6-O7 58°; C5-C6-O7-H18 41°; O1-C2-C8-N9 -1°; hydrogen bond O7-H···O1 2.06 Å | 0.011
3: O1-C2-C3-C4 -54°; C3-C4-C5-C6 -84°; C4-C5-C6-O7 65°; C5-C6-O7-H18 -89°; O1-C2-C8-N9 179°; hydrogen bond O7-H···O10 2.08 Å | 0.029

## CO[C@H](NC(=O)[C@]1(OC)C[C@H](C(F)(F)F)CS1)c1nnon1

1: C1-O2-C3-N4 -71°; O2-C3-N4-C5 107°; C3-N4-C5-O6 4°; N4-C5-C7-O8 -35°; C5-C7-O8-C9 -67° | 0.000
2: C1-O2-C3-N4 -159°; O2-C3-N4-C5 84°; C3-N4-C5-O6 11°; N4-C5-C7-O8 -155°; C5-C7-O8-C9 63° | 0.008
3: C1-O2-C3-N4 -161°; O2-C3-N4-C5 87°; C3-N4-C5-O6 12°; N4-C5-C7-O8 -152°; C5-C7-O8-C9 62° | 0.008
4: C1-O2-C3-N4 -135°; O2-C3-N4-C5 76°; C3-N4-C5-O6 11°; N4-C5-C7-O8 37°; C5-C7-O8-C9 68° | 0.055
5: C1-O2-C3-N4 -165°; O2-C3-N4-C5 146°; C3-N4-C5-O6 0°; N4-C5-C7-O8 -35°; C5-C7-O8-C9 -68° | 0.116